Addition of methanol to the carbonyl group with CO by substituent, computed (isolated molecules, 298.15 K, ±2 kJ/mol):

substituent: molecule | product | reaction enthalpy (kJ/mol)
2-hydroxyethyl: O=C(CBr)CCO | COC(O)(CBr)CCO | -41.5
benzyl: O=C(CBr)Cc1ccccc1 | COC(O)(CBr)Cc1ccccc1 | -48.0
aminomethyl: NCC(=O)CBr | COC(O)(CN)CBr | -59.5
hydroxymethyl: O=C(CO)CBr | COC(O)(CO)CBr | -52.2
allyl: C=CCC(=O)CBr | C=CCC(O)(CBr)OC | -52.3
H: O=CCBr | COC(O)CBr | -60.0